# Bonds broken and formed, computed (gas phase, 298.15 K, bond dissociation enthalpies in kJ/mol, ±2 kJ/mol)

NCNC(=O)CC(=O)O + BrBr -> NCNC(=O)CBr + O=C(O)Br
Broken: C-C in NCNC(=O)CC(=O)O 375, Br-Br in BrBr 192
Formed: C-Br in NCNC(=O)CBr 278, C-Br in O=C(O)Br 288
ΔH = 567 - 566 = 1 kJ/mol

NCNC(=O)CN[N+](=O)[O-] + [H][H] -> NCNC(=O)CN + O=[NH+][O-]
Broken: N-N in NCNC(=O)CN[N+](=O)[O-] 201, H-H in [H][H] 435
Formed: N-H in NCNC(=O)CN 417, N-H in O=[NH+][O-] 294
ΔH = 636 - 711 = -75 kJ/mol